## Proton affinities, computed (gas phase, 298.15 K, machine-learned potential, ±0.5 kcal/mol)

### O=C1CC(O)CCN1[N+](=O)[O-]

| ion formed | atom | proton affinity (kcal/mol) |
| --- | --- | --- |
| O=[N+]([O-])N1CCC(O)CC1=[OH+] | O | 207.0 |
| O=C1CC([OH2+])CCN1[N+](=O)[O-] | O | 182.1 |

### O=C1CC(S)CCN1Br

| ion formed | atom | proton affinity (kcal/mol) |
| --- | --- | --- |
| [OH+]=C1CC(S)CCN1Br | O | 212.0 |
| O=C1CC([SH2+])CCN1Br | S | 185.9 |

### O=C1CC(S)CCN1Cc1ccccc1

| ion formed | atom | proton affinity (kcal/mol) |
| --- | --- | --- |
| [OH+]=C1CC(S)CCN1Cc1ccccc1 | O | 221.1 |
| O=C1CC([SH2+])CCN1Cc1ccccc1 | S | 195.3 |

### O=C1CC(S)CCN1Cl

| ion formed | atom | proton affinity (kcal/mol) |
| --- | --- | --- |
| [OH+]=C1CC(S)CCN1Cl | O | 211.5 |
| O=C1CC([SH2+])CCN1Cl | S | 184.5 |

### O=C1CC(S)CCN1F

| ion formed | atom | proton affinity (kcal/mol) |
| --- | --- | --- |
| [OH+]=C1CC(S)CCN1F | O | 208.7 |
| O=C1CC([SH2+])CCN1F | S | 181.4 |

### O=C1CC(S)CCN1O

| ion formed | atom | proton affinity (kcal/mol) |
| --- | --- | --- |
| ON1CCC(S)CC1=[OH+] | O | 210.4 |
| O=C1CC([SH2+])CCN1O | S | 184.1 |

### O=C1CC(S)CCN1[N+](=O)[O-]

| ion formed | atom | proton affinity (kcal/mol) |
| --- | --- | --- |
| O=[N+]([O-])N1CCC(S)CC1=[OH+] | O | 205.4 |
| O=C1CC([SH2+])CCN1[N+](=O)[O-] | S | 178.8 |

### O=C1CC(S)CCN1c1ccccc1

| ion formed | atom | proton affinity (kcal/mol) |
| --- | --- | --- |
| [OH+]=C1CC(S)CCN1c1ccccc1 | O | 222.7 |
| O=C1CC([SH2+])CCN1c1ccccc1 | S | 189.1 |